Conformers (calculated, isolated molecules, atoms numbered as in the SMILES, hydrogens last, ±0.4 kJ/mol):

C#CC/C=C\c1cccc([C@H]2CO2)c1

conformer: shape | energy above the lowest (kJ/mol)
- 1: C2-C3-C4-C5 102°; C4-C5-C6-C7 143°; C9-C10-C11-C12 -48° | 0.0
- 2: C2-C3-C4-C5 -103°; C4-C5-C6-C7 -141°; C9-C10-C11-C12 -48° | 0.0
- 3: C2-C3-C4-C5 -102°; C4-C5-C6-C7 40°; C9-C10-C11-C12 128° | 1.1
- 4: C2-C3-C4-C5 -140°; C4-C5-C6-C7 -41°; C9-C10-C11-C12 -48° | 3.6

CC(C)c1cc(-c2ccc([N+](=O)[O-])cc2)on1

- 1: C1-C2-C4-C5 61°; C5-C6-C7-C8 -2°; C9-C10-N11-O12 180° | 0.0
- 2: C1-C2-C4-C5 166°; C5-C6-C7-C8 -8°; C9-C10-N11-O12 180° | 1.9